**Bonds broken and formed (computed, isolated molecules, 298.15 K, bond dissociation enthalpies in kcal/mol, from a machine-learned potential, ±0.6 kcal/mol)**

Cc1ccc(CC(O)C#N)cc1 + chloromethane (CCl) -> acetonitrile (CC#N) + Cc1ccc(CC(O)Cl)cc1; broken C-C in Cc1ccc(CC(O)C#N)cc1 114.3, C-Cl in chloromethane (CCl) 83.6; formed C-C in acetonitrile (CC#N) 122.3, C-Cl in Cc1ccc(CC(O)Cl)cc1 84.4; ΔH 197.9 - 206.7 = -8.8 kcal/mol

NC(=O)COC(=O)NCCl + hydrogen fluoride (F) -> NC(=O)COC(=O)NCF + hydrogen chloride (Cl); broken C-Cl in NC(=O)COC(=O)NCCl 78.8, F-H in hydrogen fluoride (F) 136.3; formed C-F in NC(=O)COC(=O)NCF 110.1, Cl-H in hydrogen chloride (Cl) 103.0; ΔH 215.1 - 213.1 = 2.0 kcal/mol

COC1CCCC(S(C)(=O)=O)O1 + hydrogen chloride (Cl) -> COC1CCC(Cl)C(S(C)(=O)=O)O1 + hydrogen ([H][H]); broken C-H in COC1CCCC(S(C)(=O)=O)O1 99.3, Cl-H in hydrogen chloride (Cl) 103.0; formed C-Cl in COC1CCC(Cl)C(S(C)(=O)=O)O1 79.9, H-H in hydrogen ([H][H]) 104.1; ΔH 202.3 - 184.0 = 18.3 kcal/mol